**Torsional profiles, calculated (gas phase, the rest relaxed at each angle, atoms numbered as in the SMILES, hydrogens last, machine-learned potential, ±0.1 kcal/mol)**

CC#C/C=C/Cc1ccco1

| C5-C6-C7-C8 angle (degrees) | relative energy (kcal/mol) |
| --- | --- |
| 0 | 0.2 |
| 30 | 0.1 |
| 60 | 0.9 |
| 90 | 0.7 |
| 120 | 0.3 |
| 150 | 1.2 |
| 180 | 2.4 |
| 210 | 1.2 |
| 240 | 0.3 |
| 270 | 0.7 |
| 300 | 0.9 |
| 330 | 0.1 |

C[C@@H](F)[C@@H]1CO1

| C1-C2-C4-C5 angle (degrees) | relative energy (kcal/mol) |
| --- | --- |
| 0 | 2.8 |
| 30 | 0.8 |
| 60 | 1.4 |
| 90 | 2.9 |
| 120 | 1.1 |
| 150 | 0.0 |
| 180 | 1.4 |
| 210 | 2.5 |
| 240 | 1.3 |
| 270 | 1.1 |
| 300 | 4.1 |
| 330 | 6.3 |

N-methylacetamide, CNC(C)=O

| C1-N2-C3-C4 angle (degrees) | relative energy (kcal/mol) |
| --- | --- |
| 0 | 2.4 |
| 30 | 3.0 |
| 60 | 6.6 |
| 90 | 12.1 |
| 120 | 7.9 |
| 150 | 1.8 |
| 180 | 0.0 |
| 210 | 1.8 |
| 240 | 7.9 |
| 270 | 12.1 |
| 300 | 6.6 |
| 330 | 3.0 |

FC[C@@H]1CO1

| F1-C2-C3-C4 angle (degrees) | relative energy (kcal/mol) |
| --- | --- |
| 0 | 0.7 |
| 30 | 0.8 |
| 60 | 4.1 |
| 90 | 5.4 |
| 120 | 2.0 |
| 150 | 0.0 |
| 180 | 1.2 |
| 210 | 2.6 |
| 240 | 0.9 |
| 270 | 0.2 |
| 300 | 1.4 |
| 330 | 2.1 |

FC(F)[C@@H]1N[C@H]1C(F)F

| F1-C2-C4-N5 angle (degrees) | relative energy (kcal/mol) |
| --- | --- |
| 0 | 2.3 |
| 30 | 0.6 |
| 60 | 1.4 |
| 90 | 3.8 |
| 120 | 3.6 |
| 150 | 1.5 |
| 180 | 1.6 |
| 210 | 3.2 |
| 240 | 2.0 |
| 270 | 0.0 |
| 300 | 0.7 |
| 330 | 2.9 |